Calculated positions (Å), displacements from the relaxed shape (Å), forces (eV/Å, ±0.009) and work on the way back, half of force times distance (eV), a distorted molecule. Atoms in the order of the SMILES, hydrogens last

**NC(=O)c1ncccc1CO**

atom x y z dx dy dz Fx Fy Fz work
N1 0.063 -2.354 1.822 -0.054 -0.097 0.014 5.810 24.152 -0.258 1.330
C2 -0.257 -1.738 0.654 -0.025 -0.009 0.031 3.729 1.170 7.784 -0.069
O3 -0.692 -2.477 -0.065 0.068 -0.093 0.203 -5.598 -5.595 -10.593 1.005
C4 0.073 -0.342 0.515 -0.022 -0.078 0.034 0.399 2.644 1.448 0.083
N5 0.461 0.217 1.726 -0.048 -0.105 0.113 0.601 4.439 -2.446 0.386
C6 0.767 1.624 1.607 -0.047 0.008 0.019 0.827 -0.754 2.915 -0.005
C7 0.716 2.435 0.415 -0.008 0.050 -0.020 0.651 -0.144 2.840 0.035
C8 0.313 1.768 -0.680 0.006 0.001 0.053 -1.593 -0.360 -2.256 0.065
C9 -0.058 0.399 -0.654 -0.039 -0.014 0.086 0.376 -0.204 -2.538 0.115
C10 -0.451 -0.235 -2.088 0.006 -0.003 -0.051 0.231 0.662 0.441 0.012
O11 -1.861 -0.584 -2.110 -0.048 0.028 -0.072 1.883 -3.439 2.493 0.183
H12 0.511 -1.573 2.516 0.034 0.073 -0.004 -1.459 -3.202 -1.662 0.138
H13 -0.046 -3.116 2.030 0.079 0.096 0.034 -2.937 -18.489 4.434 0.928
H14 1.148 2.138 2.665 0.007 0.088 0.142 -1.165 -1.551 -2.968 0.283
H15 0.981 3.530 0.373 0.004 0.096 -0.083 -0.326 -1.497 0.414 0.090
H16 0.113 2.380 -1.595 -0.117 0.048 0.058 0.418 -0.974 0.611 0.030
H17 0.247 -1.148 -2.295 0.059 -0.064 -0.038 -1.317 1.637 0.223 0.095
H18 -0.313 0.603 -2.890 0.023 0.102 -0.056 -0.100 -1.655 1.453 0.126
H19 -1.819 -1.476 -1.465 0.021 -0.073 0.019 -0.431 3.161 -2.337 0.142

Sum of the work: 4.972 eV. Energy above the relaxed shape: 4.769 eV